Computed enthalpies of isomers (gas phase, 298.15 K)

C4H11BN2O4 (±0.5 kcal/mol):

| isomer | ΔH relative to the lowest isomer listed (kcal/mol) |
| --- | --- |
| CN(C)N[C@H](B(O)O)C(=O)O | 26.4 |
| CC(=O)NC[C@](N)(O)B(O)O | 0.0 |

C7H11NO2 (±0.5 kcal/mol):

| isomer | ΔH relative to the lowest isomer listed (kcal/mol) |
| --- | --- |
| C=CC/C(CC(=O)O)=N\C | 16.3 |
| CC(=O)OCCCCC#N | 0.0 |
| COC(=O)C=C=CN(C)C | 49.5 |
| NCC1=CCC[C@H]1C(=O)O | 1.1 |
| C=C(/C=C\NC(C)=O)OC | 21.2 |
| C=CCC(=O)NCC(C)=O | 8.5 |
| N=C(CC1CC1)OCC=O | 39.3 |
| COCC=C=CNC(C)=O | 47.2 |

C16H30N4SSi (±0.3 kcal/mol):

| isomer | ΔH relative to the lowest isomer listed (kcal/mol) |
| --- | --- |
| C[Si](C)(C)[C@]12NCC[C@H]1[C@H](N)NC[C@@H]2CCCc1cscn1 | 1.2 |
| C[Si](C)(C)[C@]12NCC[C@H]1[C@H](N)NC[C@H]2CCCc1cscn1 | 0.0 |
| C[Si](C)(C)[C@]12NCC[C@@H]1[C@H](N)NC[C@@H]2CCCc1cscn1 | 12.1 |
| C[Si](C)(C)[C@]12NCC[C@@H]1[C@@H](N)NC[C@H]2CCCc1cscn1 | 7.5 |

C11H11ClN2O (±0.7 kcal/mol):

| isomer | ΔH relative to the lowest isomer listed (kcal/mol) |
| --- | --- |
| OCCc1cc(-c2ccc(Cl)cc2)n[nH]1 | 17.6 |
| OCCc1cc(-c2ccc(Cl)cc2)[nH]n1 | 18.6 |
| CN(C)c1cc(-c2ccc(Cl)cc2)on1 | 46.4 |
| CCc1cc(N)c(O)c2nccc(Cl)c12 | 0.0 |
| CN(C)c1cc(-c2ccc(Cl)cc2)no1 | 46.0 |

C12H15ClN4O3S (±0.9 kcal/mol):

| isomer | ΔH relative to the lowest isomer listed (kcal/mol) |
| --- | --- |
| COC(=O)c1ncc(Cl)nc1/C(=N\[C@H]1CCC[C@@H]1S)NO | 60.4 |
| O=[N+]([O-])[C@H]1C[C@@H]2CCCOC[C@]2(/N=N/c2cc(Cl)ns2)C1 | 116.5 |
| CC(=O)Nc1cn(C(=O)O[C@H]2C[C@H](Cl)[C@H]3CSN[C@H]32)cn1 | 0.0 |

C7H12O2S (±0.5 kcal/mol):

| isomer | ΔH relative to the lowest isomer listed (kcal/mol) |
| --- | --- |
| CSC[C@H](C=O)CC(C)=O | 20.5 |
| C=C[C@H](S)OC(=O)CCC | 20.8 |
| C=C(C)/C=C/[C@H](O)[S@@](C)=O | 51.2 |
| C=C[C@H](O)S/C=C\CCO | 50.3 |
| CC(=O)OCSCC1CC1 | 30.6 |
| C=CCCCS(=O)(=O)C=C | 51.6 |
| CC(=O)C/C(C)=C\[S@](C)=O | 41.0 |
| O=C(CC1CCC1)SCO | 31.4 |
| COCC(=O)/C=C/CSC | 45.3 |
| O=C(O)[C@H]1CCCCSC1 | 0.0 |
| C=C[C@H](O)OC/C=C/SC | 52.8 |
| C#CCC[C@H](C)S(C)(=O)=O | 56.9 |